Distorted molecules, computed positions (Å), displacements from the relaxed shape (Å), forces (meV/Å, ±9) and work on the way back, half of force times distance (meV). Atoms in the order of the SMILES, hydrogens last

**C[Si](C)(C)/C=C/c1cccc(F)c1**

28
positions, displacements, forces, work
C -0.591 -2.695 -2.328 -0.048 -0.039 0.026 33 3035 -2941 98
Si 0.301 -2.095 -0.915 -0.005 0.099 -0.160 -1840 -1352 3954 379
C 2.083 -2.106 -0.987 -0.059 -0.099 0.047 65 3592 -6346 329
C -0.013 -3.400 0.487 0.007 0.123 -0.031 -1785 -1684 -736 98
C -0.468 -0.605 -0.088 -0.072 -0.020 0.047 13302 1336 -2716 556
C 0.357 0.561 0.133 0.018 0.044 0.045 -2199 -8509 -2207 257
C -0.179 1.664 0.583 -0.044 -0.152 -0.005 2404 10938 2122 889
C 0.702 2.893 0.728 -0.083 0.037 -0.011 3628 -5600 -1941 243
C 0.383 4.101 1.201 -0.004 0.000 -0.014 9473 109 -1865 6
C -0.798 4.138 1.521 0.141 -0.195 -0.034 -12347 9332 5236 1869
C -1.835 3.307 1.318 0.005 0.017 -0.079 -34 -296 911 39
F -3.118 3.471 1.785 0.008 -0.029 0.061 1701 124 -817 20
C -1.391 2.139 0.860 0.082 0.091 -0.065 -7319 -6340 54 590
H -1.645 -2.795 -2.298 -0.022 -0.064 -0.082 -930 -291 509 1
H -0.442 -1.898 -3.173 -0.085 0.014 -0.044 -92 -1401 1144 31
H -0.125 -3.570 -2.648 0.063 0.051 0.072 592 -1648 -740 50
H 2.473 -1.663 -0.190 -0.190 0.085 -0.079 2028 1116 3688 291
H 2.656 -2.797 -1.516 0.092 0.148 -0.116 671 -1987 58 120
H 2.435 -1.198 -1.863 0.077 0.037 -0.089 -1257 -1761 2137 176
H 0.516 -3.223 1.429 0.033 0.074 -0.029 -391 270 -54 -4
H 0.312 -4.443 0.183 -0.023 0.052 0.012 -135 1047 61 -29
H -1.179 -3.569 0.648 -0.091 0.045 -0.077 2293 645 35 91
H -1.338 -0.452 0.096 0.127 0.078 0.031 -10514 1205 2157 587
H 1.364 0.528 -0.106 -0.043 0.044 0.002 1822 12 -330 39
H 1.750 2.641 0.492 -0.071 -0.045 0.012 -322 384 0 -3
H 1.096 4.941 1.410 -0.016 0.047 0.086 -682 -1185 -500 44
H -1.148 5.214 1.936 0.132 -0.071 0.004 477 -2303 -504 -112
H -2.259 1.345 0.891 -0.033 0.064 0.063 1356 1215 -365 -5

Sum of the work: 6651 meV. Energy above the relaxed shape: 6698 meV

**CC(=O)CC[C@H](C#N)c1ccncc1**

26
positions, displacements, forces, work
C -1.501 2.820 2.749 0.000 0.000 0.000 114 131 -837 0
C -0.741 2.159 1.632 0.000 0.000 0.000 -124 2467 -6576 0
O -0.767 2.673 0.270 -0.004 0.086 -0.226 144 -3059 8104 1048
C 0.055 0.923 1.997 0.000 0.000 0.000 -163 461 -647 0
C 0.648 0.209 0.798 0.000 0.000 0.000 40 -48 -102 0
C -0.415 -0.420 -0.124 0.000 0.000 0.000 -9 7 5 0
C -1.221 -1.384 0.631 0.000 0.000 0.000 34 31 -38 0
N -1.835 -2.130 1.267 0.000 0.000 0.000 -23 -29 41 0
C 0.238 -1.049 -1.332 0.000 0.000 0.000 18 -14 7 0
C 0.511 -2.408 -1.423 0.000 0.000 0.000 12 3 -16 0
C 1.176 -2.883 -2.549 0.000 0.000 0.000 -24 -41 43 0
N 1.572 -2.112 -3.561 0.000 0.000 0.000 15 41 -32 0
C 1.300 -0.807 -3.465 0.000 0.000 0.000 -20 -27 29 0
C 0.644 -0.233 -2.384 0.000 0.000 0.000 20 13 -34 0
H -1.916 3.764 2.410 0.000 0.000 0.000 -21 3 41 0
H -0.854 2.978 3.610 0.000 0.000 0.000 93 -19 -20 0
H -2.307 2.160 3.070 0.000 0.000 0.000 -15 -49 -41 0
H 0.851 1.247 2.674 0.000 0.000 0.000 -7 56 -5 0
H -0.581 0.257 2.588 0.000 0.000 0.000 -68 54 -18 0
H 1.219 0.914 0.194 0.000 0.000 0.000 -25 6 30 0
H 1.329 -0.576 1.127 0.000 0.000 0.000 8 -30 37 0
H -1.082 0.374 -0.462 0.000 0.000 0.000 11 25 18 0
H 0.207 -3.092 -0.642 0.000 0.000 0.000 0 -4 -1 0
H 1.398 -3.939 -2.640 0.000 0.000 0.000 -2 15 -3 0
H 1.620 -0.192 -4.296 0.000 0.000 0.000 1 4 0 0
H 0.450 0.832 -2.365 0.000 0.000 0.000 -6 3 14 0

Sum of the work: 1048 meV. Energy above the relaxed shape: 1378 meV